Reaction thermochemistry (calculated, isolated molecules, 298.15 K, machine-learned potential, ±2 kJ/mol):

{"reaction": "C=C=CCCl + hydrogen bromide, Br -> C=CC(Br)CCl", "type": "addition of hydrogen bromide to the C=C bond", "delta_h_kj_per_mol": -115.8, "delta_g_kj_per_mol": -70.0}
{"reaction": "C=C=CCCl + bromine, BrBr -> C=C(Br)C(Br)CCl", "type": "addition of bromine to the C=C bond", "delta_h_kj_per_mol": -160.4, "delta_g_kj_per_mol": -110.5}
{"reaction": "C=C=CCCl + water, O -> OCC=CCCl", "type": "addition of water to the C=C bond", "delta_h_kj_per_mol": -79.7, "delta_g_kj_per_mol": -33.4}
{"reaction": "C=C=CCCl + methane, C -> allene, C=C=C + chloroethane, CCCl", "type": "exchange of groups with methane", "delta_h_kj_per_mol": 10.5, "delta_g_kj_per_mol": 7.9}
{"reaction": "C=C=CCCl + hydrogen, [H][H] -> C=CCCCl", "type": "hydrogenation of the C=C bond", "delta_h_kj_per_mol": -167.1, "delta_g_kj_per_mol": -130.2}
{"reaction": "C=C=CCCl + hydrogen chloride, Cl -> ClCC=CCCl", "type": "addition of hydrogen chloride to the C=C bond", "delta_h_kj_per_mol": -103.4, "delta_g_kj_per_mol": -59.3}
{"reaction": "C=C=CCCl + 1,3-butadiene, C=CC=C -> C=C1CC=CCC1CCl", "type": "Diels-Alder reaction with 1,3-butadiene", "delta_h_kj_per_mol": -218.5, "delta_g_kj_per_mol": -154.9}
{"reaction": "C=C=CCCl + chlorine, ClCl -> C=C=CC(Cl)Cl + hydrogen chloride, Cl", "type": "chlorination of a saturated carbon", "delta_h_kj_per_mol": -110.5, "delta_g_kj_per_mol": -108.3}
{"reaction": "C=C=CCOC + chlorine, ClCl -> C=C=CCOCCl + hydrogen chloride, Cl", "type": "chlorination of a saturated carbon", "delta_h_kj_per_mol": -133.2, "delta_g_kj_per_mol": -130.7}
{"reaction": "C=C=CCOC + hydrogen, [H][H] -> C=CCCOC", "type": "hydrogenation of the C=C bond", "delta_h_kj_per_mol": -166.1, "delta_g_kj_per_mol": -129.2}
{"reaction": "C=C=CCOC + methane, C -> allene, C=C=C + CCOC", "type": "exchange of groups with methane", "delta_h_kj_per_mol": 11.9, "delta_g_kj_per_mol": 8.9}
{"reaction": "C=C=CCOC + water, O -> C=C(O)CCOC", "type": "addition of water to the C=C bond", "delta_h_kj_per_mol": -120.1, "delta_g_kj_per_mol": -69.7}
{"reaction": "C=C=CCOC + 1,3-butadiene, C=CC=C -> COCC=C1CC=CCC1", "type": "Diels-Alder reaction with 1,3-butadiene", "delta_h_kj_per_mol": -209.4, "delta_g_kj_per_mol": -147.4}
{"reaction": "C=C=CCOC + bromine, BrBr -> COCC=C(Br)CBr", "type": "addition of bromine to the C=C bond", "delta_h_kj_per_mol": -158.7, "delta_g_kj_per_mol": -112.1}
{"reaction": "C=C=CCOC + water, O -> COCC=CCO", "type": "addition of water to the C=C bond", "delta_h_kj_per_mol": -77.2, "delta_g_kj_per_mol": -31.3}
{"reaction": "C=C=CCOC + hydrogen bromide, Br -> C=C(Br)CCOC", "type": "addition of hydrogen bromide to the C=C bond", "delta_h_kj_per_mol": -117.6, "delta_g_kj_per_mol": -71.0}
{"reaction": "C=C=CCl + water, O -> C=CC(O)Cl", "type": "addition of water to the C=C bond", "delta_h_kj_per_mol": -106.4, "delta_g_kj_per_mol": -58.3}
{"reaction": "C=C=CCl + hydrogen bromide, Br -> C=CC(Cl)Br", "type": "addition of hydrogen bromide to the C=C bond", "delta_h_kj_per_mol": -110.4, "delta_g_kj_per_mol": -65.6}
{"reaction": "C=C=CCl + bromine, BrBr -> C=C(Br)C(Cl)Br", "type": "addition of bromine to the C=C bond", "delta_h_kj_per_mol": -147.4, "delta_g_kj_per_mol": -99.3}
{"reaction": "C=C=CCl + hydrogen chloride, Cl -> ClC=CCCl", "type": "addition of hydrogen chloride to the C=C bond", "delta_h_kj_per_mol": -111.9, "delta_g_kj_per_mol": -67.9}
{"reaction": "C=C=CCl + water, O -> CC(O)=CCl", "type": "addition of water to the C=C bond", "delta_h_kj_per_mol": -137.0, "delta_g_kj_per_mol": -88.9}
{"reaction": "C=C=CCl + hydrogen, [H][H] -> CC=CCl", "type": "hydrogenation of the C=C bond", "delta_h_kj_per_mol": -187.0, "delta_g_kj_per_mol": -151.3}
{"reaction": "C=C=CCl + hydrogen chloride, Cl -> C=C(Cl)CCl", "type": "addition of hydrogen chloride to the C=C bond", "delta_h_kj_per_mol": -117.0, "delta_g_kj_per_mol": -71.6}
{"reaction": "C=C=CCl + bromine, BrBr -> ClC=C(Br)CBr", "type": "addition of bromine to the C=C bond", "delta_h_kj_per_mol": -160.9, "delta_g_kj_per_mol": -113.8}
{"reaction": "C=C=CNC(C)=O + 1,3-butadiene, C=CC=C -> C=C1CC=CCC1NC(C)=O", "type": "Diels-Alder reaction with 1,3-butadiene", "delta_h_kj_per_mol": -216.7, "delta_g_kj_per_mol": -154.1}
{"reaction": "C=C=CNC(C)=O + hydrogen chloride, Cl -> C=CC(Cl)NC(C)=O", "type": "addition of hydrogen chloride to the C=C bond", "delta_h_kj_per_mol": -105.0, "delta_g_kj_per_mol": -59.3}
{"reaction": "C=C=CNC(C)=O + water, O -> C=C=CN + acetic acid, CC(=O)O", "type": "hydrolysis of the C(=O)-N bond", "delta_h_kj_per_mol": 18.2, "delta_g_kj_per_mol": 14.0}
{"reaction": "C=C=CNC(C)=O + hydrogen chloride, Cl -> CC(=O)NC=CCCl", "type": "addition of hydrogen chloride to the C=C bond", "delta_h_kj_per_mol": -117.2, "delta_g_kj_per_mol": -72.0}
{"reaction": "C=C=CNC(C)=O + hydrogen, [H][H] -> CC=CNC(C)=O", "type": "hydrogenation of the C=C bond", "delta_h_kj_per_mol": -183.6, "delta_g_kj_per_mol": -146.9}
{"reaction": "C=C=CNC(C)=O + 1,3-butadiene, C=CC=C -> CC(=O)NC=C1CC=CCC1", "type": "Diels-Alder reaction with 1,3-butadiene", "delta_h_kj_per_mol": -225.4, "delta_g_kj_per_mol": -163.8}
{"reaction": "C=C=CNC(C)=O + hydrogen bromide, Br -> CC(=O)NC=CCBr", "type": "addition of hydrogen bromide to the C=C bond", "delta_h_kj_per_mol": -129.7, "delta_g_kj_per_mol": -83.6}
{"reaction": "C=C=CNC(C)=O + water, O -> CC(=O)NC=CCO", "type": "addition of water to the C=C bond", "delta_h_kj_per_mol": -97.2, "delta_g_kj_per_mol": -48.7}
{"reaction": "C=C=COC + hydrogen, [H][H] -> C=CCOC", "type": "hydrogenation of the C=C bond", "delta_h_kj_per_mol": -160.5, "delta_g_kj_per_mol": -124.0}
{"reaction": "C=C=COC + chlorine, ClCl -> C=C=COCCl + hydrogen chloride, Cl", "type": "chlorination of a saturated carbon", "delta_h_kj_per_mol": -125.8, "delta_g_kj_per_mol": -123.7}
{"reaction": "C=C=COC + hydrogen chloride, Cl -> COC=C(C)Cl", "type": "addition of hydrogen chloride to the C=C bond", "delta_h_kj_per_mol": -118.2, "delta_g_kj_per_mol": -75.9}
{"reaction": "C=C=COC + hydrogen, [H][H] -> CC=COC", "type": "hydrogenation of the C=C bond", "delta_h_kj_per_mol": -184.9, "delta_g_kj_per_mol": -147.3}
{"reaction": "C=C=COC + water, O -> C=C(O)COC", "type": "addition of water to the C=C bond", "delta_h_kj_per_mol": -109.7, "delta_g_kj_per_mol": -61.2}
{"reaction": "C=C=COC + bromine, BrBr -> C=C(Br)C(Br)OC", "type": "addition of bromine to the C=C bond", "delta_h_kj_per_mol": -166.3, "delta_g_kj_per_mol": -118.8}
{"reaction": "C=C=COC + hydrogen bromide, Br -> C=CC(Br)OC", "type": "addition of hydrogen bromide to the C=C bond", "delta_h_kj_per_mol": -126.1, "delta_g_kj_per_mol": -81.1}
{"reaction": "C=C=COC + hydrogen bromide, Br -> C=C(Br)COC", "type": "addition of hydrogen bromide to the C=C bond", "delta_h_kj_per_mol": -110.0, "delta_g_kj_per_mol": -65.8}
{"reaction": "C=C=COC(C)=O + 1,3-butadiene, C=CC=C -> C=C1CC=CCC1OC(C)=O", "type": "Diels-Alder reaction with 1,3-butadiene", "delta_h_kj_per_mol": -237.3, "delta_g_kj_per_mol": -173.3}
{"reaction": "C=C=COC(C)=O + hydrogen chloride, Cl -> CC(=O)OC=CCCl", "type": "addition of hydrogen chloride to the C=C bond", "delta_h_kj_per_mol": -119.2, "delta_g_kj_per_mol": -74.0}
{"reaction": "C=C=COC(C)=O + hydrogen, [H][H] -> CC=COC(C)=O", "type": "hydrogenation of the C=C bond", "delta_h_kj_per_mol": -191.1, "delta_g_kj_per_mol": -154.5}
{"reaction": "C=C=COC(C)=O + hydrogen bromide, Br -> CC(=O)OC=C(C)Br", "type": "addition of hydrogen bromide to the C=C bond", "delta_h_kj_per_mol": -134.7, "delta_g_kj_per_mol": -88.4}
{"reaction": "C=C=COC(C)=O + water, O -> C=C(O)COC(C)=O", "type": "addition of water to the C=C bond", "delta_h_kj_per_mol": -129.2, "delta_g_kj_per_mol": -77.2}
{"reaction": "C=C=COC(C)=O + bromine, BrBr -> CC(=O)OC=C(Br)CBr", "type": "addition of bromine to the C=C bond", "delta_h_kj_per_mol": -169.7, "delta_g_kj_per_mol": -120.8}
{"reaction": "C=C=COC(C)=O + water, O -> C=C=CO + acetic acid, CC(=O)O", "type": "hydrolysis of the C(=O)-O bond", "delta_h_kj_per_mol": 0.9, "delta_g_kj_per_mol": -2.8}
{"reaction": "C=C=COC(C)=O + bromine, BrBr -> C=C(Br)C(Br)OC(C)=O", "type": "addition of bromine to the C=C bond", "delta_h_kj_per_mol": -163.8, "delta_g_kj_per_mol": -113.3}